# Computed conformers of O=C(CC(F)(F)F)c1ncncn1 (isolated molecules, atoms numbered as in the SMILES, hydrogens last, from a machine-learned potential, ±0.1 kcal/mol)

conformer  shape                                                 energy above the lowest (kcal/mol)
1          O1-C2-C3-C4 100°; C2-C3-C4-F5 177°; O1-C2-C8-N9 -26°  0.00
2          O1-C2-C3-C4 0°; C2-C3-C4-F5 180°; O1-C2-C8-N9 0°      0.07